Calculated enthalpies of isomers of C8H9NO4S (gas phase, 298.15 K, machine-learned potential, ±0.6 kcal/mol)

isomer                       relative enthalpy (kcal/mol)
COc1ncccc1C(=O)S(C)(=O)=O    34.9
O=S(=O)(CO)c1cccc(/C=N/O)c1  60.1
CS(=O)(=O)c1ccc(/C=N/O)cc1O  49.1
CC(=O)c1c(O)ccnc1S(C)(=O)=O  19.5
CS(=O)(=O)c1ccc(C(N)=O)cc1O  0.0